Electron affinities of radicals (computed, isolated molecules, 298.15 K, from a machine-learned potential, ±1.9 kJ/mol):

{"radical": "[C]#CCCCN(C)C", "anion": "[C-]#CCCCN(C)C", "electron_affinity_kj_per_mol": 277}
{"radical": "[C]#CCCCOC", "anion": "[C-]#CCCCOC", "electron_affinity_kj_per_mol": 281}
{"radical": "[C]#CCCCOc1ccccc1", "anion": "[C-]#CCCCOc1ccccc1", "electron_affinity_kj_per_mol": 297}